# Geometry and vibrations, computed (isolated molecules, Å, at the energy minimum)

## C#CCO[C@H]1[C@H](NO)[C@@](O)(OC)O[C@@]1(C)[C@H](F)[C@@H](O)C(=O)O, C12H18FNO8

40
C#CCO[C@H]1[C@H](NO)[C@@](O)(OC)O[C@@]1(C)[C@H](F)[C@@H](O)C(=O)O C12H18FNO8
C -3.9630 0.0328 -0.3290
H -0.5728 -2.1154 2.0088
H -2.3293 -0.8059 -1.9152
N -1.3442 -0.9064 -2.1338
O 1.0168 -1.9020 -1.7590
C 3.0677 0.2817 2.0181
F 0.7923 1.8575 0.3923
C 1.8720 1.1765 2.3691
O -1.2144 -0.3494 -3.4465
H -0.4567 0.9257 -1.5447
O 1.5341 0.9740 3.7137
H 0.7277 -1.3247 2.9090
O -1.9231 0.9089 0.6009
C 0.0938 -0.2944 1.1247
H 1.1446 0.8075 -3.2032
H -3.5536 2.0148 0.2418
O 3.5749 0.3251 0.7971
H -0.8400 -1.0682 -3.9618
C -4.6889 -0.9225 -0.4446
C 0.5914 1.0902 1.5383
C -0.5432 -0.1081 -1.2112
C -1.1273 -0.1826 0.1985
C 2.0657 0.3981 -2.7866
H -2.7278 1.4790 -1.2204
H -1.7023 -1.1132 0.2848
H 2.2490 0.4252 4.0695
C -0.1825 -1.1554 2.3409
O 1.0512 -0.9794 0.3212
C -3.0438 1.1722 -0.2183
H 2.9099 0.5235 0.1134
H -0.9097 -0.6721 2.9907
H -5.3454 -1.7531 -0.5320
O 3.6117 -0.3275 2.9066
C 0.8801 -0.7323 -1.0528
H 2.8590 1.1339 -2.8662
H -0.1873 1.5765 2.1231
H 0.1151 -2.2132 -1.9289
O 1.9215 0.1281 -1.3983
H 2.2350 2.2004 2.2149
H 2.3415 -0.5056 -3.3248

Frequencies (harmonic, cm-1): 41, 46, 53, 70, 81, 87, 90, 101, 128, 134, 165, 178, 183, 199, 203, 225, 229, 252, 258, 266, 301, 317, 324, 335, 342, 349, 388, 403, 434, 444, 492, 500, 527, 536, 557, 575, 589, 608, 631, 634, 658, 682, 689, 702, 704, 803, 805, 841, 921, 928, 934, 972, 979, 1000, 1030, 1040, 1060, 1076, 1090, 1106, 1117, 1133, 1141, 1151, 1175, 1182, 1193, 1209, 1240, 1249, 1262, 1270, 1285, 1286, 1306, 1321, 1333, 1340, 1368, 1383, 1390, 1392, 1411, 1412, 1424, 1434, 1476, 1487, 1491, 1500, 1502, 1503, 1511, 1529, 1800, 2171, 2999, 3002, 3021, 3043, 3057, 3091, 3109, 3119, 3124, 3139, 3158, 3162, 3456, 3499, 3587, 3671, 3686, 3823
Zero-point energy: 197.9 kcal/mol
Entropy at 298.15 K (vibrations below 60 cm^-1 counted as 60): 654.0 J/(mol K)
Rotational constants (GHz): 0.435, 0.240, 0.184

## O=C(c1ccccc1)[C@H]1CCC[C@H]2CCN[C@@H]2C1, C16H21NO

39
O=C(c1ccccc1)[C@H]1CCC[C@H]2CCN[C@@H]2C1 C16H21NO
C -1.3812 -0.9079 -2.3755
H -3.3513 -0.3243 -5.0782
C 2.3478 1.0357 1.3796
C 1.3349 0.7686 2.4770
C -0.1072 0.5895 2.0042
C -2.3995 -0.3596 -3.1598
H -1.8284 0.8402 3.0951
C 1.2268 1.8810 3.5372
H -0.4850 2.0033 4.9248
C -1.7066 -1.7053 -5.0317
H 2.5070 -1.0163 0.7147
H 3.3418 1.1103 1.8277
H 1.8136 1.6396 4.4215
H 0.1642 -1.9071 -0.3450
C -0.0688 -0.8637 -0.1219
C -0.5276 -1.8592 -2.9367
H 3.2376 0.1587 -0.3561
H -0.3604 1.3911 1.2922
H 1.6049 -0.1651 2.9798
H -3.0540 0.3725 -2.7097
H -1.4410 -1.0057 1.5140
C -2.5609 -0.7540 -4.4794
H 1.3830 -0.3422 -1.6147
C -0.3869 -0.7638 1.3743
H 1.5978 2.8290 3.1464
H -0.6968 2.8778 3.4027
C -1.2743 -0.4526 -0.9516
N -0.8332 0.7549 3.2601
H 0.7879 1.0311 -0.7221
O -2.1301 0.2754 -0.4851
C -0.6915 -2.2567 -4.2594
C 1.1196 -0.0052 -0.6111
H 2.1396 2.0098 0.9242
H 0.2649 -2.3005 -2.3501
H -0.0281 -2.9968 -4.6840
H -1.8330 -2.0153 -6.0593
H 0.1844 -1.5160 1.9216
C -0.2777 1.9717 3.8568
C 2.3678 -0.0229 0.2777

Frequencies (harmonic, cm-1): 22, 40, 50, 72, 123, 145, 159, 176, 204, 270, 280, 310, 318, 342, 365, 410, 436, 449, 460, 501, 556, 606, 624, 645, 668, 693, 706, 745, 763, 800, 831, 852, 864, 879, 905, 913, 945, 952, 969, 983, 999, 1015, 1017, 1022, 1026, 1042, 1050, 1065, 1078, 1094, 1104, 1119, 1138, 1151, 1174, 1175, 1181, 1199, 1205, 1234, 1247, 1258, 1264, 1284, 1296, 1313, 1326, 1334, 1338, 1344, 1351, 1361, 1377, 1389, 1391, 1399, 1411, 1422, 1449, 1482, 1484, 1489, 1495, 1502, 1506, 1528, 1531, 1628, 1647, 1731, 2940, 2978, 3008, 3020, 3022, 3027, 3039, 3051, 3056, 3060, 3070, 3080, 3087, 3090, 3110, 3183, 3192, 3201, 3209, 3213, 3524
Zero-point energy: 215.7 kcal/mol
Entropy at 298.15 K (vibrations below 60 cm^-1 counted as 60): 521.7 J/(mol K)
Rotational constants (GHz): 1.083, 0.207, 0.186

## O=C(c1ccccc1)[C@H]1CCC[C@@H]2CCN[C@H]2C1, C16H21NO

39
O=C(c1ccccc1)[C@H]1CCC[C@@H]2CCN[C@H]2C1 C16H21NO
N -1.6301 2.0641 -1.2982
C 1.7841 -0.5727 -2.1056
C -0.0560 -2.0065 3.7403
H 2.3081 0.2424 -1.5999
H 0.7186 -0.7047 -3.9810
C 1.1360 -1.4633 -1.0399
C -1.6561 2.5253 -2.6881
H -0.8654 3.2685 -2.8065
H 2.5574 -1.1431 -2.6217
H 1.8797 -2.1712 -0.6720
C -0.5540 0.3605 -2.6326
H -0.8093 1.5498 -4.4656
H 1.4171 -0.0081 0.4933
C 0.2964 -1.6312 1.3142
H 0.3973 1.6791 -1.2014
H -2.6034 3.0087 -2.9164
H -0.3302 -3.0150 3.4663
H -1.1156 -0.5656 -2.4876
H -2.4935 1.5631 -1.1092
C -0.0608 -1.5940 5.0640
C 0.2989 -0.2881 5.3882
H 0.2958 0.0343 6.4198
C 0.6630 0.6005 4.3838
C 0.8316 0.0067 -3.1600
C -0.5292 1.0964 -1.2753
C -0.6400 0.1638 -0.0839
H -1.4870 -0.5112 -0.2495
H -0.3432 -2.2868 5.8440
H 0.9552 0.8908 2.2884
H 0.3362 -2.0721 -1.4638
H 1.2873 0.9022 -3.5919
C 0.3094 -1.1205 2.7234
H -0.8686 0.7525 0.8067
C 0.6701 0.1864 3.0562
C 0.6179 -0.6826 0.1716
H -2.2935 0.8206 -3.8703
O -0.0040 -2.7878 1.0902
C -1.3621 1.2941 -3.5613
H 0.9417 1.6148 4.6314

Frequencies (harmonic, cm-1): 22, 42, 56, 103, 107, 131, 154, 182, 215, 241, 262, 308, 331, 354, 373, 410, 413, 451, 468, 502, 528, 623, 625, 641, 671, 699, 714, 742, 795, 818, 824, 851, 861, 865, 880, 924, 932, 945, 954, 986, 1000, 1015, 1016, 1020, 1032, 1042, 1049, 1057, 1068, 1098, 1104, 1114, 1136, 1147, 1159, 1174, 1178, 1197, 1204, 1234, 1245, 1258, 1269, 1296, 1312, 1317, 1325, 1331, 1340, 1344, 1349, 1359, 1366, 1379, 1388, 1399, 1404, 1413, 1468, 1482, 1490, 1493, 1500, 1503, 1509, 1514, 1528, 1628, 1647, 1734, 2993, 3011, 3018, 3028, 3030, 3031, 3042, 3049, 3054, 3061, 3077, 3080, 3093, 3097, 3118, 3183, 3192, 3201, 3209, 3213, 3472
Zero-point energy: 215.7 kcal/mol
Entropy at 298.15 K (vibrations below 60 cm^-1 counted as 60): 522.1 J/(mol K)
Rotational constants (GHz): 0.863, 0.218, 0.192

## Cc1ccc(C=C=CF)cc1, C10H9F

20
Cc1ccc(C=C=CF)cc1 C10H9F
C 0.4585 -0.9662 -1.0567
H 0.6239 -1.2737 -2.0812
H -2.7741 3.7497 -1.3623
F -0.9924 4.7167 -1.3996
C -1.3644 2.8619 -0.0538
C 0.8469 -1.8154 -0.0164
H 1.1524 -3.5617 -1.2313
C 1.5230 -3.1249 -0.3057
C 0.0192 -0.1722 1.5565
C 0.6146 -1.4001 1.2922
C -0.9828 1.9665 0.8289
H 1.3596 -3.8379 0.5000
H 2.5996 -2.9868 -0.4139
H -0.1540 0.1333 2.5804
C -0.1334 0.2593 -0.7997
C -1.7850 3.7275 -0.9316
H -1.1272 2.1878 1.8819
C -0.3600 0.6743 0.5155
H 0.9011 -2.0430 2.1144
H -0.4255 0.9048 -1.6175

Frequencies (harmonic, cm-1): 28, 39, 64, 123, 161, 244, 264, 351, 373, 400, 417, 518, 555, 635, 658, 719, 764, 786, 835, 848, 851, 901, 967, 988, 1008, 1017, 1040, 1064, 1131, 1175, 1200, 1228, 1244, 1304, 1332, 1347, 1418, 1425, 1466, 1496, 1503, 1555, 1622, 1661, 2021, 3039, 3106, 3129, 3138, 3170, 3172, 3186, 3190, 3216
Zero-point energy: 98.8 kcal/mol
Entropy at 298.15 K (vibrations below 60 cm^-1 counted as 60): 426.9 J/(mol K)
Rotational constants (GHz): 3.342, 0.465, 0.419